**Computed reaction enthalpies from bond strengths (gas phase, 298.15 K, bond dissociation enthalpies in kJ/mol, from a machine-learned potential, ±2 kJ/mol)**

C#CCCC(C)OOC + methane (C) → C#CCCC(C)C + methyl hydroperoxide (COO): ΔH 9 kJ/mol
  broken: C-O in C#CCCC(C)OOC 298, C-H in methane (C) 438
  formed: C-C in C#CCCC(C)C 370, O-H in methyl hydroperoxide (COO) 357

C#CCCC(C)S + hydrogen ([H][H]) → propyne (C#CC) + CC(C)S: ΔH -41 kJ/mol
  broken: C-C in C#CCCC(C)S 328, H-H in hydrogen ([H][H]) 435
  formed: C-H in propyne (C#CC) 383, C-H in CC(C)S 421

C=CC(C)CCC#N + hydrogen chloride (Cl) → vinyl chloride (C=CCl) + CCCCC#N: ΔH 39 kJ/mol
  broken: C-C in C=CC(C)CCC#N 419, Cl-H in hydrogen chloride (Cl) 431
  formed: C-Cl in vinyl chloride (C=CCl) 396, C-H in CCCCC#N 415

C=CC(C)CCC(=O)OC + chloromethane (CCl) → propene (C=CC) + COC(=O)CCC(C)Cl: ΔH -19 kJ/mol
  broken: C-C in C=CC(C)CCC(=O)OC 417, C-Cl in chloromethane (CCl) 350
  formed: C-C in propene (C=CC) 423, C-Cl in COC(=O)CCC(C)Cl 363